Computed electron affinities of radicals (gas phase, 298.15 K, machine-learned potential, ±1.9 kJ/mol)

{"radical": "C#CC1C[C](OC)C(=O)O1", "anion": "C#CC1C[C-](OC)C(=O)O1", "electron_affinity_kj_per_mol": 148.2}
{"radical": "NC(=O)[CH]C=CCS", "anion": "NC(=O)[CH-]C=CCS", "electron_affinity_kj_per_mol": 172.7}
{"radical": "NC(=O)CC=CC[S]", "anion": "NC(=O)CC=CC[S-]", "electron_affinity_kj_per_mol": 268.2}
{"radical": "[NH]C(=O)CC=CCS", "anion": "[NH-]C(=O)CC=CCS", "electron_affinity_kj_per_mol": 322.9}
{"radical": "[C]#CC1CC(OC)C(=O)O1", "anion": "[C-]#CC1CC(OC)C(=O)O1", "electron_affinity_kj_per_mol": 350.7}